## Computed conformers (gas phase, atoms numbered as in the SMILES, hydrogens last, ±0.004 eV)

### CN(C)[C@H]1C(=O)N[C@@H]1S

{"conformer": "1", "shape": "C1-N2-C4-C5 -171°; N7-C8-S9-H19 -57°", "energy_above_the_lowest_ev": 0.000}
{"conformer": "2", "shape": "C1-N2-C4-C5 -175°; N7-C8-S9-H19 -59°", "energy_above_the_lowest_ev": 0.030}
{"conformer": "3", "shape": "C1-N2-C4-C5 -171°; N7-C8-S9-H19 86°", "energy_above_the_lowest_ev": 0.034}
{"conformer": "4", "shape": "C1-N2-C4-C5 -37°; N7-C8-S9-H19 87°", "energy_above_the_lowest_ev": 0.058}
{"conformer": "5", "shape": "C1-N2-C4-C5 -170°; N7-C8-S9-H19 165°", "energy_above_the_lowest_ev": 0.060}

19
CN(C)[C@H]1C(=O)N[C@@H]1S conformer 1, 0.000 eV
C -1.4471 -0.9631 0.9454
N -1.0218 0.0679 0.0112
C -1.7454 -0.0638 -1.2481
C 0.3958 -0.0251 -0.2098
C 1.0232 1.1396 -1.0072
O 0.8748 1.6212 -2.0980
N 1.8449 1.4497 0.0415
C 1.2866 0.4719 0.9624
S 2.4404 -0.6639 1.7503
H -0.9078 -0.8665 1.8863
H -2.5111 -0.8497 1.1433
H -1.2699 -1.9745 0.5498
H -1.5921 -1.0528 -1.7052
H -1.4127 0.6981 -1.9470
H -2.8088 0.0653 -1.0565
H 0.7185 -1.0097 -0.5840
H 2.4931 2.2064 0.1853
H 0.6983 0.9113 1.7671
H 2.9414 -1.1625 0.6134

19
CN(C)[C@H]1C(=O)N[C@@H]1S conformer 2, 0.030 eV
C 0.6823 -1.7223 -1.0118
N -0.3372 -1.1333 -0.1624
C -0.1161 -1.4395 1.2393
C -0.5112 0.2559 -0.4331
C -1.4734 1.0429 0.4856
O -2.6133 0.9267 0.8424
N -0.4954 1.9591 0.7757
C 0.5598 1.3296 0.0014
S 1.3477 2.3270 -1.2751
H 0.6886 -2.8015 -0.8703
H 1.6904 -1.3408 -0.7944
H 0.4551 -1.5095 -2.0552
H -0.9326 -1.0392 1.8369
H 0.8358 -1.0447 1.6238
H -0.1015 -2.5204 1.3627
H -0.7656 0.3908 -1.4854
H -0.5175 2.8252 1.2879
H 1.3743 0.9325 0.6062
H 0.2296 2.5617 -1.9741

19
CN(C)[C@H]1C(=O)N[C@@H]1S conformer 3, 0.034 eV
C -1.7181 0.8452 0.4075
N -0.2750 0.9554 0.2578
C 0.0625 2.1400 -0.5233
C 0.2437 -0.2255 -0.3778
C 1.7824 -0.3544 -0.4165
O 2.6906 0.2785 -0.8828
N 1.7280 -1.5077 0.3155
C 0.2866 -1.4969 0.5106
S -0.6617 -2.8760 -0.1700
H -1.9698 -0.0376 0.9928
H -2.0918 1.7247 0.9278
H -2.2273 0.7705 -0.5653
H -0.3035 3.0208 0.0000
H -0.3963 2.1136 -1.5230
H 1.1401 2.2125 -0.6374
H -0.2057 -0.4256 -1.3650
H 2.4460 -2.1371 0.6334
H -0.0128 -1.3063 1.5375
H -0.5179 -3.6942 0.8784

19
CN(C)[C@H]1C(=O)N[C@@H]1S conformer 4, 0.058 eV
C -1.2995 0.7724 -0.9794
N 0.1244 0.4692 -1.0082
C 0.8944 1.6687 -1.3126
C 0.5837 -0.1564 0.1973
C 0.0154 0.2706 1.5822
O -0.0409 1.2854 2.2232
N -0.4436 -1.0036 1.8068
C 0.0169 -1.5628 0.5443
S 1.2981 -2.8345 0.6133
H -1.6023 1.1311 -1.9608
H -1.5500 1.5367 -0.2323
H -1.8729 -0.1265 -0.7592
H 1.9518 1.4164 -1.3694
H 0.7593 2.4585 -0.5635
H 0.5803 2.0516 -2.2820
H 1.6741 -0.1543 0.2135
H -0.7822 -1.4501 2.6427
H -0.7833 -1.8925 -0.1119
H 0.4761 -3.8797 0.7559

### O[C@H]1CCC[C@H](C2CC2)C1

{"conformer": "1", "shape": "H11-O1-C2-C3 58°; C5-C6-C7-C8 154°; O1 on C2 axial; C7 on C6 equatorial", "energy_above_the_lowest_ev": 0.000}
{"conformer": "2", "shape": "H11-O1-C2-C3 -61°; C5-C6-C7-C8 153°; O1 on C2 axial; C7 on C6 equatorial", "energy_above_the_lowest_ev": 0.032}
{"conformer": "3", "shape": "H11-O1-C2-C3 59°; C5-C6-C7-C8 25°; O1 on C2 axial; C7 on C6 equatorial", "energy_above_the_lowest_ev": 0.078}
{"conformer": "4", "shape": "H11-O1-C2-C3 -178°; C5-C6-C7-C8 -77°; O1 on C2 axial; C7 on C6 equatorial", "energy_above_the_lowest_ev": 0.082}
{"conformer": "5", "shape": "H11-O1-C2-C3 175°; C5-C6-C7-C8 152°", "energy_above_the_lowest_ev": 0.238}